## Bond strengths of N#CCNC(=O)CCc1ccccc1, computed (gas phase, 298.15 K, ±0.6 kcal/mol)

bond: radicals formed | bond dissociation enthalpy (kcal/mol)
C-C: [CH2]C(=O)NCC#N + [CH2]c1ccccc1 | 76.6
C-H: N#C[CH]NC(=O)CCc1ccccc1 + [H] | 85.4
C-N: [CH2]C#N + [NH]C(=O)CCc1ccccc1 | 87.0
C-H: N#CCNC(=O)C[CH]c1ccccc1 + [H] | 88.7
C-C: N#CCN[C]=O + [CH2]Cc1ccccc1 | 92.1
C-H: N#CCNC(=O)[CH]Cc1ccccc1 + [H] | 95.9
C-N: N#CC[NH] + O=[C]CCc1ccccc1 | 98.5
C-C: [CH2]CC(=O)NCC#N + [c]1ccccc1 | 104.9
N-H: N#CC[N]C(=O)CCc1ccccc1 + [H] | 108.5
C-C: [C]#N + [CH2]NC(=O)CCc1ccccc1 | 111.4
C-H: N#CCNC(=O)CCc1[c]cccc1 + [H] | 112.3
C-H: N#CCNC(=O)CCc1c[c]ccc1 + [H] | 112.5
C-H: N#CCNC(=O)CCc1cc[c]cc1 + [H] | 112.9